Calculated acidities of CS(=O)CC(Br)C(=O)O (gas phase, 298.15 K, from a machine-learned potential, ±2 kJ/mol)

ion formed: atom; deprotonation enthalpy (kJ/mol)
CS(=O)CC(Br)C(=O)[O-]: O; 1363
CS(=O)C[C-](Br)C(=O)O: C; 1431
[CH2-]S(=O)CC(Br)C(=O)O: C; 1499